## Reaction enthalpies from bond strengths, calculated (isolated molecules, 298.15 K, bond dissociation enthalpies in kJ/mol, machine-learned potential, ±2 kJ/mol)

CSc1nc(N)c[nH]1 + Br (hydrogen bromide) → CBr (bromomethane) + Nc1c[nH]c(S)n1; broken C-S in CSc1nc(N)c[nH]1 247.5, Br-H in Br (hydrogen bromide) 364.7; formed C-Br in CBr (bromomethane) 293.5, S-H in Nc1c[nH]c(S)n1 298.2; ΔH 612.2 - 591.7 = 20.5 kJ/mol

CSc1nc(OC(C)=O)c[nH]1 + N (ammonia) → CN (methylamine) + CSc1nc(OC=O)c[nH]1; broken C-C in CSc1nc(OC(C)=O)c[nH]1 396.5, N-H in N (ammonia) 448.6; formed C-N in CN (methylamine) 352.4, C-H in CSc1nc(OC=O)c[nH]1 415.7; ΔH 845.1 - 768.1 = 77.0 kJ/mol

Cc1c[nH]c(Br)n1 + OO (hydrogen peroxide) → OCc1c[nH]c(Br)n1 + O (water); broken C-H in Cc1c[nH]c(Br)n1 380.7, O-O in OO (hydrogen peroxide) 209.5; formed C-O in OCc1c[nH]c(Br)n1 347.7, H-O in O (water) 496.4; ΔH 590.2 - 844.1 = -253.9 kJ/mol

Cc1c[nH]c(C(N)=O)n1 + Br (hydrogen bromide) → NBr + Cc1c[nH]c(C=O)n1; broken N-C in Cc1c[nH]c(C(N)=O)n1 441.3, Br-H in Br (hydrogen bromide) 364.7; formed N-Br in NBr 217.8, C-H in Cc1c[nH]c(C=O)n1 393.9; ΔH 806.0 - 611.7 = 194.3 kJ/mol